**Bond strengths, calculated (isolated molecules, 298.15 K, some bonds left out, from a machine-learned potential, ±2 kJ/mol)**

**CCOC1CCCCCC1C(C)(C)C**

bond  radicals formed                  bond dissociation enthalpy (kJ/mol)
C-H   [CH2]COC1CCCCCC1C(C)(C)C + [H]   429
C-H   [CH2]C(C)(C)C1CCCCCC1OCC + [H]   423
C-H   CCOC1CC[CH]CCC1C(C)(C)C + [H]    408
C-H   CCOC1[CH]CCCCC1C(C)(C)C + [H]    407
C-H   CCOC1C[CH]CCCC1C(C)(C)C + [H]    404
C-H   CCOC1CCC[CH]CC1C(C)(C)C + [H]    404
C-H   CCOC1CCCC[CH]C1C(C)(C)C + [H]    403
C-H   C[CH]OC1CCCCCC1C(C)(C)C + [H]    392
C-H   CCOC1CCCCC[C]1C(C)(C)C + [H]     391
C-H   CCO[C]1CCCCCC1C(C)(C)C + [H]     386
C-C   [CH3] + [CH2]OC1CCCCCC1C(C)(C)C  359
C-C   CCOC1CCCCCC1[C](C)C + [CH3]      355
C-O   [CH2]C + CC(C)(C)C1CCCCCC1[O]    355
C-O   CC[O] + CC(C)(C)C1[CH]CCCCC1     344
C-C   CCOC1[CH]CCCCC1 + C[C](C)C       338

**CCOC1CCCN1**

bond  radicals formed        bond dissociation enthalpy (kJ/mol)
C-H   [CH2]COC1CCCN1 + [H]   426
C-H   CCOC1[CH]CCN1 + [H]    412
C-H   CCOC1C[CH]CN1 + [H]    408
N-H   CCOC1CCC[N]1 + [H]     397
C-H   C[CH]OC1CCCN1 + [H]    394
C-H   CCO[C]1CCCN1 + [H]     392
C-H   CCOC1CC[CH]N1 + [H]    383
C-C   [CH3] + [CH2]OC1CCCN1  359
C-O   [CH2]C + [O]C1CCCN1    352
C-O   CC[O] + [CH]1CCCN1     350

**CCOC1CCCO1**

bond  radicals formed        bond dissociation enthalpy (kJ/mol)
C-H   [CH2]COC1CCCO1 + [H]   429
C-H   CCOC1[CH]CCO1 + [H]    417
C-H   CCOC1C[CH]CO1 + [H]    411
C-H   CCO[C]1CCCO1 + [H]     404
C-H   C[CH]OC1CCCO1 + [H]    400
C-H   CCOC1CC[CH]O1 + [H]    396
C-O   CC[O] + [CH]1CCCO1     376
C-C   [CH3] + [CH2]OC1CCCO1  368
C-O   [CH2]C + [O]C1CCCO1    361

**CCOC1CCCSC1**

bond  radicals formed         bond dissociation enthalpy (kJ/mol)
C-H   [CH2]COC1CCCSC1 + [H]   429
C-H   CCOC1[CH]CCSC1 + [H]    418
C-H   CCOC1C[CH]CSC1 + [H]    410
C-H   C[CH]OC1CCCSC1 + [H]    394
C-H   CCO[C]1CCCSC1 + [H]     393
C-H   CCOC1[CH]SCCC1 + [H]    392
C-C   [CH3] + [CH2]OC1CCCSC1  362
C-O   CC[O] + [CH]1CCCSC1     360
C-O   [CH2]C + [O]C1CCCSC1    358